# Conformers (computed, isolated molecules, atoms numbered as in the SMILES, hydrogens last, machine-learned potential, ±0.1 kcal/mol)

## CC(=O)OCc1ncc(/C=C\C(=N/O)C(=O)Oc2cccnc2)s1

conformer: shape, ΔE (kcal/mol)
- 1: C1-C2-O4-C5 180°; C2-O4-C5-C6 84°; O4-C5-C6-N7 105°; C8-C9-C10-C11 -171°; C10-C11-C12-N13 -131°, 0.00
- 2: C1-C2-O4-C5 180°; C2-O4-C5-C6 84°; O4-C5-C6-N7 106°; C8-C9-C10-C11 42°; C10-C11-C12-N13 -148°, 1.50
- 3: C1-C2-O4-C5 180°; C2-O4-C5-C6 -174°; O4-C5-C6-N7 -165°; C8-C9-C10-C11 -44°; C10-C11-C12-N13 149°, 1.99
- 4: C1-C2-O4-C5 178°; C2-O4-C5-C6 174°; O4-C5-C6-N7 127°; C8-C9-C10-C11 -43°; C10-C11-C12-N13 150°, 2.24
- 5: C1-C2-O4-C5 -175°; C2-O4-C5-C6 70°; O4-C5-C6-N7 29°; C8-C9-C10-C11 138°; C10-C11-C12-N13 145°, 4.38

## CC(=O)OCc1ncc(/C=C\C(=N\O)C(=O)Oc2cccnc2)s1

- 1: C1-C2-O4-C5 170°; C2-O4-C5-C6 -82°; O4-C5-C6-N7 -86°; C8-C9-C10-C11 66°; C10-C11-C12-N13 -173°, 0.00
- 2: C1-C2-O4-C5 179°; C2-O4-C5-C6 -171°; O4-C5-C6-N7 92°; C8-C9-C10-C11 -56°; C10-C11-C12-N13 169°, 1.57
- 3: C1-C2-O4-C5 179°; C2-O4-C5-C6 83°; O4-C5-C6-N7 107°; C8-C9-C10-C11 57°; C10-C11-C12-N13 -174°, 1.83
- 4: C1-C2-O4-C5 179°; C2-O4-C5-C6 84°; O4-C5-C6-N7 118°; C8-C9-C10-C11 53°; C10-C11-C12-N13 -179°, 2.64

## CSc1ccc2c(c1)CCN[C@@H](O)[C@@H]2/C=N/O

- 1: C1-S2-C3-C4 -1°; N11-C12-O13-H30 -43°; C12-C14-C15-N16 130°; C15-N16-O17-H33 178°, 0.00
- 2: C1-S2-C3-C4 177°; N11-C12-O13-H30 -43°; C12-C14-C15-N16 130°; C15-N16-O17-H33 179°, 0.27
- 3: C1-S2-C3-C4 1°; N11-C12-O13-H30 -43°; C12-C14-C15-N16 -125°; C15-N16-O17-H33 178°, 0.55
- 4: C1-S2-C3-C4 -177°; N11-C12-O13-H30 -43°; C12-C14-C15-N16 -124°; C15-N16-O17-H33 178°, 0.74

## C(=N/[C@@H]1CC[C@@]23CS[C@@H]2CSC[C@@H]3S1)/[C@H]1CCc2ccccc21

- 1: C1-N2-C3-C4 -156°; N2-C1-C15-C16 121°, 0.00
- 2: C1-N2-C3-C4 -125°; N2-C1-C15-C16 -69°, 0.91
- 3: C1-N2-C3-C4 71°; N2-C1-C15-C16 123°, 1.87
- 4: C1-N2-C3-C4 -160°; N2-C1-C15-C16 122°, 1.88
- 5: C1-N2-C3-C4 -155°; N2-C1-C15-C16 123°, 2.02

## C(=N/[C@@H]1CC[C@]23CS[C@@H]2CSC[C@@H]3S1)/[C@H]1CCc2ccccc21

- 1: C1-N2-C3-C4 -158°; N2-C1-C15-C16 124°; N2 on C3 axial; C7 on C6 axial; C9 on C6 equatorial; C12 on C13 axial; C5 on C6 axial; C7 on C6 equatorial; S8 on C9 equatorial; S14 on C13 equatorial, 0.00
- 2: C1-N2-C3-C4 -127°; N2-C1-C15-C16 -70°, 5.63
- 3: C1-N2-C3-C4 -160°; N2-C1-C15-C16 124°, 5.79

## O=[N+]([O-])c1ccc(SCC[C@@H](O)F)cc1C(F)F

- 1: O1-N2-C4-C5 26°; C6-C7-S8-C9 168°; C7-S8-C9-C10 -69°; S8-C9-C10-C11 -65°; C9-C10-C11-O12 -177°, 0.00
- 2: O1-N2-C4-C5 -22°; C6-C7-S8-C9 7°; C7-S8-C9-C10 73°; S8-C9-C10-C11 -169°; C9-C10-C11-O12 65°, 0.11
- 3: O1-N2-C4-C5 152°; C6-C7-S8-C9 -172°; C7-S8-C9-C10 73°; S8-C9-C10-C11 -173°; C9-C10-C11-O12 65°, 0.20
- 4: O1-N2-C4-C5 158°; C6-C7-S8-C9 180°; C7-S8-C9-C10 179°; S8-C9-C10-C11 177°; C9-C10-C11-O12 62°, 0.65
- 5: O1-N2-C4-C5 -150°; C6-C7-S8-C9 46°; C7-S8-C9-C10 -129°; S8-C9-C10-C11 68°; C9-C10-C11-O12 -73°, 1.30